## Calculated isomers of C11H18N2O4S (isolated molecules, 298.15 K, from a machine-learned potential, ±0.3 kcal/mol)

| isomer | relative enthalpy (kcal/mol) |
| --- | --- |
| COC(=O)[C@@H]1C[C@@H](C[C@@]2([N+](=O)[O-])CCSC2)CN1 | 0.0 |
| COC(=O)[C@@H]1C[C@H](C[C@]2([N+](=O)[O-])CCSC2)CN1 | 0.4 |
| COC(=O)[C@@H]1C[C@@H](C[C@]2([N+](=O)[O-])CCSC2)CN1 | 0.4 |
| COC(=O)[C@@H]1C[C@H](C[C@@]2([N+](=O)[O-])CCSC2)CN1 | 0.6 |